**Computed torsional energies (gas phase, the rest relaxed at each angle, atoms numbered as in the SMILES, hydrogens last, machine-learned potential, ±0.4 kJ/mol)**

**C[P@@H]CF**

C1-P2-C3-F4 angle (degrees): torsional energy (kJ/mol)
0: 16.6
60: 1.1
120: 19.6
180: 9.8
240: 12.9
300: 9.4

**O=C(O)C1=CCCC1**

O1-C2-C4-C5 angle (degrees): torsional energy (kJ/mol)
0: 2.5
60: 15.7
120: 14.0
180: 0.0
240: 14.0
300: 15.7

**CS(=O)(=O)[C@@H]1CSCS1**

C1-S2-C5-C6 angle (degrees): torsional energy (kJ/mol)
0: 33.4
60: 5.5
120: 18.5
180: 0.0
240: 24.5
300: 8.8

**N#CC(N)(C#N)CCl**

C2-C3-C7-Cl8 angle (degrees): torsional energy (kJ/mol)
0: 30.6
60: 6.3
120: 27.7
180: 0.0
240: 27.7
300: 6.3